Geometry and vibrations (computed, gas phase, Å, at the energy minimum):

**O=C(Br)Cc1ccco1, C6H5BrO2**

Frequencies (harmonic, cm-1): 22, 56, 78, 213, 312, 345, 381, 512, 574, 608, 657, 752, 774, 825, 882, 897, 914, 964, 1024, 1036, 1106, 1176, 1200, 1248, 1290, 1326, 1426, 1452, 1547, 1649, 1853, 3068, 3130, 3262, 3273, 3298
Zero-point energy: 2.674 eV
Entropy at 298.15 K (vibrations below 60 cm^-1 counted as 60): 392.5 J/(mol K)
Rotational constants (GHz): 2.087, 0.738, 0.632

14
O=C(Br)Cc1ccco1 C6H5BrO2
H -1.8255 -1.1345 0.8407
O -2.6557 1.0860 1.7226
Br -1.5655 2.5068 -0.3720
C 0.7320 -0.4345 -1.1626
H -2.0112 -0.4992 -0.8085
C -2.0291 0.9535 0.7312
H 2.7463 -0.1056 1.4199
C 2.0098 -0.2097 0.6458
H 0.3896 -0.5335 -2.1772
O 0.7131 -0.2124 1.0577
H 2.9822 -0.3735 -1.2886
C 2.0839 -0.3445 -0.6992
C -0.0518 -0.3497 -0.0605
C -1.5179 -0.3493 0.1508

**CC(=O)N[C@](N)(O)C[N+](=O)[O-], C4H9N3O4**

Frequencies (harmonic, cm-1): 24, 52, 65, 93, 128, 191, 224, 281, 320, 339, 380, 436, 477, 512, 526, 554, 626, 644, 688, 701, 777, 860, 880, 955, 980, 987, 1024, 1047, 1065, 1145, 1181, 1233, 1289, 1329, 1361, 1407, 1416, 1451, 1478, 1481, 1497, 1548, 1608, 1668, 1724, 3062, 3118, 3143, 3162, 3197, 3517, 3604, 3607, 3637
Zero-point energy: 4.259 eV
Entropy at 298.15 K (vibrations below 60 cm^-1 counted as 60): 445.6 J/(mol K)
Rotational constants (GHz): 1.609, 0.886, 0.705

20
CC(=O)N[C@](N)(O)C[N+](=O)[O-] C4H9N3O4
H -1.6633 -2.3567 -1.4664
H 2.2208 0.3177 1.4031
C -1.7643 -1.3317 -1.8194
N 0.0310 1.8992 1.1037
O 0.8218 -0.2950 3.2434
C -0.5184 -0.5856 -1.4376
H 0.7632 2.2211 1.7217
O -0.3421 -1.4886 1.8532
H -0.3021 2.6903 0.5674
H 1.4600 0.7728 -1.4528
H -1.4777 0.3105 0.1262
N 0.5466 -0.6912 2.1228
C 1.3333 -0.1436 0.9859
O 1.3785 1.4508 -0.7592
H -2.6625 -0.8957 -1.3902
O 0.5552 -0.7813 -1.9985
N -0.6425 0.3205 -0.4340
H 1.5803 -0.9701 0.3273
C 0.5242 0.9082 0.2056
H -1.8421 -1.3517 -2.9025

**CS(=O)(=O)[C@]12C[C@H](NO)[C@@H](Br)S[C@H]1CCN2, C8H15BrN2O3S2**

Frequencies (harmonic, cm-1): 38, 50, 77, 88, 107, 134, 154, 182, 190, 208, 226, 255, 261, 298, 318, 325, 334, 362, 369, 403, 419, 448, 501, 516, 537, 551, 594, 652, 718, 766, 767, 786, 850, 876, 900, 920, 940, 960, 966, 974, 1001, 1029, 1050, 1074, 1086, 1114, 1155, 1171, 1189, 1191, 1206, 1213, 1232, 1238, 1270, 1284, 1306, 1325, 1346, 1351, 1357, 1363, 1372, 1379, 1415, 1450, 1455, 1466, 1482, 1499, 1507, 1530, 3032, 3052, 3061, 3066, 3067, 3077, 3107, 3109, 3126, 3137, 3163, 3184, 3456, 3542, 3835
Zero-point energy: 6.704 eV
Entropy at 298.15 K (vibrations below 60 cm^-1 counted as 60): 547.1 J/(mol K)
Rotational constants (GHz): 0.594, 0.228, 0.206

31
CS(=O)(=O)[C@]12C[C@H](NO)[C@@H](Br)S[C@H]1CCN2 C8H15BrN2O3S2
O -2.7161 -2.3590 0.9638
C 2.5777 -0.9474 -1.6503
H 3.6485 -1.0744 -1.7925
H -2.2908 -0.2436 -2.2228
H 2.2083 -0.1294 -2.2642
C 0.6303 1.7117 1.9383
O 3.2281 0.6035 0.3261
N -2.6664 -1.6935 -0.3083
N 0.4783 0.2749 1.6989
C -1.9717 0.3387 -1.3614
S 2.3874 -0.5326 0.0590
H -1.1550 2.2018 0.8321
Br -3.5494 1.4623 -0.9654
H -2.5410 -3.2733 0.7320
C -0.0749 2.2891 0.7209
O 2.5527 -1.7291 0.8385
S -0.5524 1.2819 -1.9049
H 2.0526 -1.8716 -1.8655
H -1.8876 -0.0471 0.7603
H 1.6748 2.0319 1.9690
H -0.2203 -1.9318 0.5485
C 0.4299 1.3713 -0.3996
H 1.3897 1.7562 -0.7480
C 0.6556 -0.0035 0.2861
H 1.0324 -0.3282 2.2931
C -1.7174 -0.5878 -0.1737
H 0.1440 1.9814 2.8734
H 0.1720 3.3292 0.5238
C -0.2906 -1.1127 -0.1658
H -3.5919 -1.2786 -0.3841
H -0.0370 -1.4904 -1.1573

**CS(=O)(=O)[C@]12C[C@H](NO)[C@@H](Br)S[C@@H]1CCN2, C8H15BrN2O3S2**

Frequencies (harmonic, cm-1): 55, 69, 97, 107, 130, 172, 188, 201, 218, 225, 239, 257, 284, 288, 315, 320, 334, 348, 357, 384, 420, 469, 503, 533, 559, 585, 664, 670, 690, 723, 768, 780, 837, 842, 876, 919, 943, 944, 973, 983, 988, 1033, 1049, 1073, 1120, 1122, 1128, 1167, 1171, 1174, 1222, 1233, 1238, 1268, 1299, 1310, 1325, 1330, 1339, 1341, 1353, 1364, 1367, 1377, 1405, 1447, 1460, 1473, 1493, 1503, 1520, 1539, 3002, 3031, 3061, 3070, 3073, 3089, 3121, 3133, 3138, 3149, 3166, 3185, 3454, 3540, 3841
Zero-point energy: 6.729 eV
Entropy at 298.15 K (vibrations below 60 cm^-1 counted as 60): 532.9 J/(mol K)
Rotational constants (GHz): 0.548, 0.283, 0.231

31
CS(=O)(=O)[C@]12C[C@H](NO)[C@@H](Br)S[C@@H]1CCN2 C8H15BrN2O3S2
N 0.9170 -1.6938 -0.5889
H 2.1355 -2.7518 0.7824
C -0.6629 0.1695 -1.1039
H 0.9735 -1.6102 2.4618
S -1.5043 0.1461 2.0365
H -0.8536 3.8168 -1.5851
O 1.1855 1.7570 1.1185
C -2.4877 0.7273 0.6576
H 1.7945 1.7433 -1.5542
H -0.4607 2.4211 0.4604
H 0.3453 -2.1038 -1.3147
H 2.5780 0.1120 -1.6365
H -1.2323 -0.6408 -1.5696
C 0.2985 -2.0826 1.7537
C -0.6044 -1.0701 1.0701
N -1.1855 2.5154 -0.2479
O -0.4501 2.9658 -1.4044
H 0.6921 -3.6215 0.2432
C 0.2404 -0.5096 -0.0759
H 3.3607 1.4503 -0.7459
H -0.2799 -2.8473 2.2669
S 1.6468 0.5539 0.4778
O 2.5607 -0.2815 1.2040
H -3.0844 1.5573 1.0229
H -1.3837 -1.6396 0.5505
H -2.4155 1.3303 -1.3773
C -1.6947 1.1853 -0.5720
C 2.4130 1.0085 -1.0467
Br -3.8260 -0.6088 0.0703
C 1.0814 -2.6504 0.5447
H -0.0970 0.6520 -1.8983